## Geometry, calculated (gas phase, Å, at the energy minimum)

28
C11H11FN2O2S
H 5.29 1.04 -0.76
H -3.48 -1.96 -2.06
C 1.44 0.08 -2.18
C 1.54 -0.72 -0.92
C -0.42 -0.52 0.63
H -4.80 -2.21 -0.83
F 1.33 2.18 3.05
C 1.52 0.81 1.13
H 1.77 1.10 -2.01
C 0.78 1.28 2.21
N -1.10 -0.05 1.66
C 0.89 -0.12 0.31
H -4.39 0.13 0.05
H 2.04 -0.39 -2.96
O 4.84 1.48 -0.03
H -1.07 1.24 3.29
C -3.63 -0.33 -0.57
C -0.51 0.85 2.45
C -3.88 -1.72 -1.09
C 2.88 1.31 0.94
H 3.27 2.06 1.63
H -3.17 -1.80 1.02
O 2.02 -1.83 -0.87
H -3.07 0.35 -1.19
H 0.39 0.11 -2.49
N 3.59 0.87 -0.02
C -2.89 -1.49 0.03
S -1.19 -1.75 -0.39
SMILES: CC(=O)c1c(SC2CC2)ncc(F)c1/C=N/O

28
C11H11FN2O2S
H 2.52 -1.43 3.40
H 3.37 -1.02 0.44
C 0.37 -1.22 -2.24
C 2.61 -1.18 1.20
C -2.83 0.67 -1.87
C -0.87 -0.68 -2.48
N 1.04 -0.97 -1.11
N -3.22 1.89 -1.84
S 1.38 0.09 1.30
H 0.84 -1.86 -2.97
H 2.75 -3.36 0.98
C -0.79 0.40 -0.36
H -2.63 3.60 -1.42
H -0.26 2.11 2.21
H 1.21 -2.78 1.76
C -1.48 1.19 0.72
H -0.10 2.84 0.61
F -1.50 -0.96 -3.63
C -0.80 2.40 1.31
O -2.20 2.74 -1.40
O -2.58 0.83 1.09
C 3.03 -1.77 2.51
H -3.58 -0.02 -2.23
C -1.49 0.15 -1.55
C 0.47 -0.19 -0.20
H 4.08 -1.98 2.64
H -1.57 3.12 1.58
C 2.24 -2.59 1.53
SMILES: CC(=O)c1c(SC2CC2)ncc(F)c1/C=N\O

21
C7H6ClN3O3S
H 1.83 0.17 3.26
N 0.60 2.48 0.78
C -0.00 -1.28 -1.23
C -0.16 1.29 -1.14
C -1.33 -1.95 -1.02
O -1.02 2.48 -2.91
C 0.17 0.08 -0.59
O 0.95 -1.79 -1.76
C 0.07 2.48 -0.44
H 1.82 -1.56 3.73
S 1.29 -1.31 1.47
H -1.34 -2.90 -1.55
O -1.02 0.31 -3.03
H -1.46 -2.12 0.05
C 0.76 0.18 0.69
H -0.19 3.43 -0.86
H -2.13 -1.31 -1.37
C 1.31 -0.78 3.18
N -0.78 1.37 -2.47
Cl -0.31 -0.57 3.88
N 0.95 1.32 1.34
SMILES: CC(=O)c1c([N+](=O)[O-])cnnc1SCCl

26
C12H8N2O4
H 2.46 1.91 -1.65
C -0.65 -0.06 1.16
C -0.73 1.18 2.03
O 3.45 0.84 -3.75
O 0.13 1.37 2.86
N -2.22 -1.34 2.55
C 1.84 1.07 -1.39
C -1.33 -1.23 1.37
C -1.79 2.18 1.68
C 1.89 -0.08 -2.22
H 1.02 1.97 0.35
O -2.47 -0.30 3.14
H 2.76 -1.04 -3.99
C 1.03 1.10 -0.29
C 2.77 -0.10 -3.41
C 0.23 -0.03 0.03
H -0.47 -3.19 -1.05
C -0.50 -2.30 -0.43
H -1.53 2.65 0.73
O -2.63 -2.44 2.86
H 1.18 -2.07 -2.54
C 0.29 -1.18 -0.78
N -1.28 -2.33 0.62
C 1.14 -1.19 -1.92
H -2.76 1.69 1.56
H -1.85 2.93 2.46
SMILES: CC(=O)c1c([N+](=O)[O-])ncc2cc(C=O)ccc12

36
C17H16N2O
C 2.49 -0.74 -1.31
C -4.77 0.28 -0.41
H 3.55 -0.80 -1.11
H 0.30 -1.34 -3.85
C -3.95 -0.20 -1.38
C -2.54 -0.24 -1.16
C 2.01 -1.05 -2.61
H -2.71 1.05 2.00
C -0.69 0.20 0.38
H -4.35 -0.54 -2.32
H 2.71 -1.31 -3.39
C 1.82 -1.33 1.90
N 2.02 -0.17 1.03
H 3.46 0.71 2.23
C 0.67 -1.07 -2.87
C -0.22 0.85 1.66
H 2.56 -2.11 1.68
H 0.92 2.35 0.60
C 1.62 -0.41 -0.31
H 0.96 2.47 2.39
H 1.91 -1.02 2.93
N -4.33 0.74 0.81
C 0.21 -0.30 -0.58
O -0.46 0.36 2.75
H -0.49 2.94 1.48
H -2.00 -0.97 -3.10
H 4.15 -0.34 0.99
H 0.83 -1.74 1.75
C -0.27 -0.70 -1.87
C 3.35 0.38 1.20
C -3.04 0.70 1.03
C 0.35 2.24 1.52
H 3.48 1.24 0.54
C -1.64 -0.67 -2.13
C -2.07 0.21 0.10
H -5.84 0.32 -0.55
SMILES: CC(=O)c1c2cnccc2cc2cccc(N(C)C)c12

38
C12H14N6O4S2
H 3.94 -5.06 1.95
H 2.35 -4.34 2.29
H 0.60 4.11 0.26
N -3.95 0.61 -3.86
C -2.96 0.43 -2.91
H -3.24 4.72 -1.49
N -1.71 0.25 -3.21
H -1.26 1.13 4.50
O -3.10 4.06 -0.81
H 0.23 3.17 1.71
C 0.25 0.37 0.58
C -1.35 3.29 0.28
H 0.92 -0.59 -1.90
N -1.72 4.13 -0.60
O 3.75 -4.46 -0.47
C 0.30 0.54 2.07
C 1.07 -0.81 0.18
C 3.21 -3.80 0.40
C 0.10 3.22 0.63
S -3.30 0.52 -1.21
C 2.16 -2.16 -1.21
H -2.06 2.63 0.77
H 1.65 -1.82 2.03
H -3.62 0.37 -4.78
O -0.41 0.98 4.10
N -0.74 0.80 2.75
C 2.39 -2.63 0.07
C 3.34 -4.17 1.86
N -0.92 0.18 -2.09
H 2.50 -2.56 -2.15
H 1.29 0.49 2.53
C 1.69 -1.76 0.96
O -1.16 0.24 0.27
C -1.59 0.28 -0.99
H 3.79 -3.35 2.41
S 1.01 1.86 -0.15
H -4.83 0.19 -3.64
N 1.38 -1.06 -1.14
SMILES: CC(=O)c1c[nH]c([C@](/C=N/O)(Oc2nnc(N)s2)SC/C=N/O)c1